Enthalpies of isomers, calculated (isolated molecules, 298.15 K)

**C11H20BN3O5S2 (±0.3 kcal/mol)**

isomer: relative enthalpy (kcal/mol)
CO[C@H]1NC[C@]1(CO)C(=O)N[C@@H]1N[C@H]2CSS[C@H]2[C@@H]1B(O)O: 0.0
CO[C@H]1NC[C@]1(CO)C(=O)N[C@H]1N[C@@H]2CSS[C@@H]2[C@H]1B(O)O: 4.3
CO[C@H]1NC[C@]1(CO)C(=O)N[C@@H]1N[C@@H]2CSS[C@@H]2[C@@H]1B(O)O: 4.5
CO[C@H]1NC[C@]1(CO)C(=O)N[C@@H]1N[C@H]2CSS[C@H]2[C@H]1B(O)O: 5.6

**C6H11F3O (±0.5 kcal/mol)**

CCC[C@H](O)CC(F)(F)F: 0.0
CC(C)(CO)CC(F)(F)F: 0.8
CC(C)C[C@H](O)C(F)(F)F: 0.8
CC(C)(CCO)C(F)(F)F: 2.0
C[C@H](CO)CCC(F)(F)F: 2.0
C[C@H](CCCO)C(F)(F)F: 2.5
OCCCCCC(F)(F)F: 3.1
C[C@H](CCO)CC(F)(F)F: 3.4
CO[C@H](C)CCC(F)(F)F: 8.9
COCC(C)(C)C(F)(F)F: 10.0
COCC[C@H](C)C(F)(F)F: 11.0
COC[C@H](C)CC(F)(F)F: 11.5

**C6H10ClO2P (±0.2 kcal/mol)**

CP(C)/C(O)=C/C(=O)CCl: 0.0
CP(C)/C(O)=C\C(=O)CCl: 9.9

**C5H6ClF3O (±0.5 kcal/mol)**

O=C[C@H](CCCl)C(F)(F)F: 0.0
C/C(=C\OC(F)(F)F)CCl: 7.6
FC(F)(F)OC/C=C/CCl: 11.3
FC(F)(F)/C=C/OCCCl: 16.7

**C10H18O2 (±0.2 kcal/mol)**

OCCCO[C@H]1CC[C@@H]2CC[C@@H]21: 0.0
OCCCO[C@H]1CC[C@H]2CC[C@H]21: 0.5
OCCCO[C@H]1CC[C@H]2CC[C@@H]21: 20.1

**C6H7F3O5S (±0.2 kcal/mol)**

CS(=O)(=O)COC(=O)/C=C/OC(F)(F)F: 0.0
CS(=O)(=O)COC(=O)/C=C\OC(F)(F)F: 2.8